**Computed bond strengths (isolated molecules, 298.15 K, some bonds left out, ±2 kJ/mol)**

**Clc1ccc(N2CC2)cc1**

| bond | radicals formed | bond dissociation enthalpy (kJ/mol) |
| --- | --- | --- |
| C-N | Clc1cc[c]cc1 + C1C[N]1 | 398 |
| C-Cl | [Cl] + [c]1ccc(N2CC2)cc1 | 408 |
| C-H | Clc1ccc(N2[CH]C2)cc1 + [H] | 438 |
| C-H | Clc1c[c]c(N2CC2)cc1 + [H] | 476 |
| C-H | Clc1[c]cc(N2CC2)cc1 + [H] | 478 |

**FC(F)(F)N1CC1**

| bond | radicals formed | bond dissociation enthalpy (kJ/mol) |
| --- | --- | --- |
| C-N | F[C](F)F + C1C[N]1 | 394 |
| C-H | FC(F)(F)N1[CH]C1 + [H] | 448 |
| C-F | [F] + F[C](F)N1CC1 | 526 |

**FC(F)(F)OC1CN1C1CC1**

| bond | radicals formed | bond dissociation enthalpy (kJ/mol) |
| --- | --- | --- |
| C-N | FC(F)(F)OC1C[N]1 + [CH]1CC1 | 387 |
| C-H | FC(F)(F)OC1CN1[C]1CC1 + [H] | 430 |
| C-H | FC(F)(F)OC1[CH]N1C1CC1 + [H] | 438 |
| C-H | FC(F)(F)O[C]1CN1C1CC1 + [H] | 440 |
| C-O | [O]C(F)(F)F + [CH]1CN1C1CC1 | 442 |
| C-H | FC(F)(F)OC1CN1C1[CH]C1 + [H] | 457 |
| C-F | [F] + F[C](F)OC1CN1C1CC1 | 536 |

**FC(F)(F)ON1CC1**

| bond | radicals formed | bond dissociation enthalpy (kJ/mol) |
| --- | --- | --- |
| N-O | [O]C(F)(F)F + C1C[N]1 | 262 |
| C-O | F[C](F)F + [O]N1CC1 | 353 |
| C-H | FC(F)(F)ON1[CH]C1 + [H] | 443 |
| C-F | [F] + F[C](F)ON1CC1 | 537 |